**Electron affinities of radicals (calculated, gas phase, 298.15 K, machine-learned potential, ±0.019 eV)**

| radical | anion | electron affinity (eV) |
| --- | --- | --- |
| [NH]c1c[nH]c(Br)n1 | [NH-]c1c[nH]c(Br)n1 | 1.277 |
| [O]Nc1nnc[nH]1 | [O-]Nc1nnc[nH]1 | 1.557 |
| NC1=C[N]C(Br)=N1 | Nc1c[n-]c(Br)n1 | 2.333 |
| ONC1=NN=C[N]1 | ONc1nnc[n-]1 | 2.994 |